Calculated isomers (gas phase, 298.15 K):

C8H14N2O3 (±2 kJ/mol):

isomer: ΔH relative to the lowest isomer listed (kJ/mol)
- COC(=O)N1CC[C@H](NC(C)=O)C1: 0.0
- CC(=O)N[C@H]1CN(C(C)=O)CCO1: 30.3
- CC(=O)NN1CC[C@H](OC(C)=O)C1: 106.8
- COC(=O)[C@H]1CCN(NC(C)=O)C1: 129.5
- CC(=O)N[C@H]1CCN(OC(C)=O)C1: 154.5
- CC(=O)NN1CCO[C@H](C(C)=O)C1: 181.5

C7H10F5NO (±1 kJ/mol):

- FC(F)[C@H]1CNCC[C@@H]1OC(F)(F)F: 0.0
- FC(F)[C@H]1CNCC[C@H]1OC(F)(F)F: 9.1

C5H9NO2S (±0.8 kJ/mol):

- CS[C@H](O)/C=C/C(N)=O: 0.0
- CS[C@H](O)/C=C\C(N)=O: 2.3

C8H14F2Si (±0.9 kJ/mol):

- C[Si](C)(C)[C@@H]1[C@H]2[C@H](C(F)F)[C@H]21: 0.0
- C[Si](C)(C)[C@H]1[C@H]2[C@H](C(F)F)[C@H]21: 10.7